Reaction enthalpies from bond strengths, computed (gas phase, 298.15 K, bond dissociation enthalpies in kJ/mol, ±2 kJ/mol):

CCC1CCCC(OC)N1 + hydrogen, [H][H] -> methane, C + COC1CCCC(C)N1
Broken: C-C in CCC1CCCC(OC)N1 375.9, H-H in hydrogen, [H][H] 435.4
Formed: C-H in methane, C 438.0, C-H in COC1CCCC(C)N1 427.2
ΔH = 811.3 - 865.2 = -53.9 kJ/mol